## Bonds broken and formed (calculated, isolated molecules, 298.15 K, bond dissociation enthalpies in kJ/mol, ±2 kJ/mol)

CC(=O)NCC(C)CCc1ccccc1 + N (ammonia) → CC(=O)NCC(C)CCN + c1ccccc1 (benzene)
Broken: C-C in CC(=O)NCC(C)CCc1ccccc1 435.6, N-H in N (ammonia) 448.6
Formed: C-N in CC(=O)NCC(C)CCN 363.8, C-H in c1ccccc1 (benzene) 471.0
ΔH = 884.2 - 834.8 = 49.4 kJ/mol

C[Si](C)(C)C1CCC1N + CCl (chloromethane) → CC1CCC1[Si](C)(C)C + NCl
Broken: C-N in C[Si](C)(C)C1CCC1N 363.5, C-Cl in CCl (chloromethane) 349.7
Formed: C-C in CC1CCC1[Si](C)(C)C 370.7, N-Cl in NCl 256.4
ΔH = 713.2 - 627.1 = 86.1 kJ/mol

O=C(C=CCCl)OCc1ccc(Cl)cc1 + O (water) → OOCc1ccc(Cl)cc1 + O=CC=CCCl
Broken: O-C in O=C(C=CCCl)OCc1ccc(Cl)cc1 419.3, O-H in O (water) 496.4
Formed: O-O in OOCc1ccc(Cl)cc1 186.6, C-H in O=CC=CCCl 378.5
ΔH = 915.7 - 565.1 = 350.6 kJ/mol

N#CC(N)NC(=O)c1ccccc1 + O (water) → NC(O)NC(=O)c1ccccc1 + C#N (hydrogen cyanide)
Broken: C-C in N#CC(N)NC(=O)c1ccccc1 457.1, O-H in O (water) 496.4
Formed: C-O in NC(O)NC(=O)c1ccccc1 411.8, C-H in C#N (hydrogen cyanide) 528.3
ΔH = 953.5 - 940.1 = 13.4 kJ/mol

CC(=O)NCOCc1ccncc1 + O (water) → CC(=O)NO + COCc1ccncc1
Broken: N-C in CC(=O)NCOCc1ccncc1 411.7, O-H in O (water) 496.4
Formed: N-O in CC(=O)NO 294.1, C-H in COCc1ccncc1 404.8
ΔH = 908.1 - 698.9 = 209.2 kJ/mol

CN(C)CC(=O)OCc1cccs1 + ClCl (chlorine) → Cl (hydrogen chloride) + CN(CCl)CC(=O)OCc1cccs1
Broken: H-C in CN(C)CC(=O)OCc1cccs1 387.8, Cl-Cl in ClCl (chlorine) 242.0
Formed: H-Cl in Cl (hydrogen chloride) 431.1, C-Cl in CN(CCl)CC(=O)OCc1cccs1 337.6
ΔH = 629.8 - 768.7 = -138.9 kJ/mol